## Conformers (calculated, isolated molecules, atoms numbered as in the SMILES, hydrogens last, machine-learned potential, ±0.1 kcal/mol)

### FC(F)c1cccc(/C=C\Br)c1

conformer: shape | ΔE (kcal/mol)
1: F1-C2-C4-C5 154°; C7-C8-C9-C10 33° | 0.00
2: F1-C2-C4-C5 20°; C7-C8-C9-C10 147° | 0.02

### FC(F)c1cccc(/C=C\c2ccccc2)c1

1: F1-C2-C4-C5 21°; C7-C8-C9-C10 142°; C9-C10-C11-C12 139° | 0.00
2: F1-C2-C4-C5 -109°; C7-C8-C9-C10 144°; C9-C10-C11-C12 143° | 0.00
3: F1-C2-C4-C5 148°; C7-C8-C9-C10 -40°; C9-C10-C11-C12 142° | 0.12
4: F1-C2-C4-C5 -154°; C7-C8-C9-C10 143°; C9-C10-C11-C12 -40° | 0.12
5: F1-C2-C4-C5 -158°; C7-C8-C9-C10 143°; C9-C10-C11-C12 146° | 0.16

### F/C=C\c1cccc(-c2ccc(F)cc2)c1

1: C2-C3-C4-C5 171°; C7-C8-C9-C10 37° | 0.00
2: C2-C3-C4-C5 -4°; C7-C8-C9-C10 39° | 0.07

### F/C=C/c1cccc(-c2ccco2)c1

1: C2-C3-C4-C5 -155°; C7-C8-C9-C10 -2° | 0.00
2: C2-C3-C4-C5 -13°; C7-C8-C9-C10 -175° | 0.14
3: C2-C3-C4-C5 0°; C7-C8-C9-C10 0° | 0.15

### F/C=C\c1cccc(Br)c1

1: C2-C3-C4-C5 0° | 0.00
2: C2-C3-C4-C5 180° | 0.08

### F/C=C/c1cccc(Cc2ccccc2)c1

1: C2-C3-C4-C5 154°; C7-C8-C9-C10 -122°; C8-C9-C10-C11 63° | 0.00
2: C2-C3-C4-C5 22°; C7-C8-C9-C10 131°; C8-C9-C10-C11 -62° | 0.10
3: C2-C3-C4-C5 -155°; C7-C8-C9-C10 112°; C8-C9-C10-C11 138° | 0.10
4: C2-C3-C4-C5 14°; C7-C8-C9-C10 -119°; C8-C9-C10-C11 -115° | 0.18
5: C2-C3-C4-C5 20°; C7-C8-C9-C10 61°; C8-C9-C10-C11 -115° | 0.25